Tautomers (calculated, isolated molecules, 298.15 K, machine-learned potential, ±0.7 kcal/mol):

tautomer A	tautomer B	ΔH (A to B) (kcal/mol)	ΔG (A to B) (kcal/mol)
CC(=O)Nc1cc2cccc(C(C)(C)C)c2[nH]1	CC(=O)NC1=Nc2c(cccc2C(C)(C)C)C1	2.5	2.5
CC(=O)Nc1cc2cccc(C(C)(C)C)c2[nH]1	CC(=O)N=C1Cc2cccc(C(C)(C)C)c2N1	3.7	4.1
CC(=O)Nc1cc2cccc(C(C)(C)C)c2[nH]1	C=C(O)NC1=Nc2c(cccc2C(C)(C)C)C1	22.0	23.0
CC(=O)Nc1cc2cccc(C(C)(C)C)c2[nH]1	C=C(O)N=C1Cc2cccc(C(C)(C)C)c2N1	26.3	27.0